# Calculated enthalpies of isomers (isolated molecules, 298.15 K)

## C4H6BrNO4 (±0.02 eV)

| isomer | ΔH relative to the lowest isomer listed (eV) |
| --- | --- |
| O=C(O)COC(=O)NCBr | 0.000 |
| N[C@H](Br)C(=O)OCC(=O)O | 0.298 |
| CC(=O)ON[C@H](Br)C(=O)O | 1.697 |
| N[C@H](C(=O)O)C(=O)OCBr | 0.478 |

## C17H16O (±0.03 eV)

| isomer | ΔH relative to the lowest isomer listed (eV) |
| --- | --- |
| c1coc(CCCc2cccc3ccccc23)c1 | 0.381 |
| Cc1ccc(C2=C[C@H](Oc3ccccc3)C2)cc1 | 1.640 |
| O=CC/C=C\c1cccc(Cc2ccccc2)c1 | 0.812 |
| CC(C)c1ccc2cc(-c3ccccc3)oc2c1 | 0.000 |

## C14H15N (±0.011 eV)

| isomer | ΔH relative to the lowest isomer listed (eV) |
| --- | --- |
| C=C/C=C/C=C/C=C/c1ccc(N)cc1 | 0.000 |
| C=C/C=C/C=C/C=C\c1ccc(N)cc1 | 0.110 |
| C=C/C=C/C=C\C=C/c1ccc(N)cc1 | 0.175 |
| C=C/C=C/C=C\C=C\c1ccc(N)cc1 | 0.063 |

## C9H11NO4S (±0.03 eV)

| isomer | ΔH relative to the lowest isomer listed (eV) |
| --- | --- |
| CCNS(=O)(=O)c1cccc(C(=O)O)c1 | 0.000 |
| CNS(=O)(=O)c1cccc(C(=O)OC)c1 | 0.499 |
| CS(=O)(=O)CCc1cccc([N+](=O)[O-])c1 | 3.155 |
| CS(=O)(=O)[C@H](O)NC(=O)c1ccccc1 | 0.284 |
| CC(=O)c1cccc(S(=O)(=O)NCO)c1 | 0.640 |
| C[C@H](C[N+](=O)[O-])OC(=O)Cc1cccs1 | 2.856 |
| CS(=O)(=O)c1cccc(OCC(N)=O)c1 | 0.527 |
| CS(=O)(=O)CC(=O)Nc1cccc(O)c1 | 0.107 |

## C7H12N2O2 (±0.009 eV)

| isomer | ΔH relative to the lowest isomer listed (eV) |
| --- | --- |
| CC(C)[C@H]1C(=O)NC(=O)[C@H]1N | 0.059 |
| CC(C)[C@H]1C(=O)NC(=O)[C@@H]1N | 0.000 |

## C10H17ClN6O3S2 (±0.014 eV)

| isomer | ΔH relative to the lowest isomer listed (eV) |
| --- | --- |
| NNc1c(S(N)(=O)=O)nnc(Cl)c1CS[C@H]1CC[C@@H](O)CN1 | 0.000 |
| NNc1c(S(N)(=O)=O)nnc(Cl)c1CS[C@H]1CC[C@H](O)CN1 | 0.041 |

## C6H13NO2 (±0.008 eV)

| isomer | ΔH relative to the lowest isomer listed (eV) |
| --- | --- |
| COC/C=C/[C@H](O)CN | 0.000 |
| COC/C=C\[C@H](O)CN | 0.113 |

## C4H8O2Si (±0.007 eV)

| isomer | ΔH relative to the lowest isomer listed (eV) |
| --- | --- |
| COC(=O)/C=C/[SiH3] | 0.027 |
| COC(=O)/C=C\[SiH3] | 0.000 |